## Calculated deprotonation enthalpies (gas phase, 298.15 K, from a machine-learned potential, ±1.9 kJ/mol)

### NCCC(=O)CC=O

| ion formed | atom | deprotonation enthalpy (kJ/mol) |
| --- | --- | --- |
| NCCC(=O)[CH-]C=O | C | 1404 |
| NC[CH-]C(=O)CC=O | C | 1472 |

### NCCC(=O)CCN

| ion formed | atom | deprotonation enthalpy (kJ/mol) |
| --- | --- | --- |
| NC[CH-]C(=O)CCN | C | 1516 |
| [NH-]CCC(=O)CCN | N | 1628 |